# Conformers (calculated, gas phase, atoms numbered as in the SMILES, hydrogens last, from a machine-learned potential, ±0.1 kcal/mol)

## C[C@@H]1C[C@@H](CN)S[C@H](F)[C@]1(O)C(O)(F)F

| conformer | shape | relative energy (kcal/mol) |
| --- | --- | --- |
| 1 | C3-C4-C5-N6 -66°; C4-C5-N6-H25 -58°; C8-C10-O11-H28 39°; C8-C10-C12-O13 -62°; C10-C12-O13-H29 175°; C1 on C2 axial; C5 on C4 equatorial; F9 on C8 axial; O11 on C10 axial; C12 on C10 equatorial | 0.00 |
| 2 | C3-C4-C5-N6 -68°; C4-C5-N6-H25 168°; C8-C10-O11-H28 -169°; C8-C10-C12-O13 172°; C10-C12-O13-H29 -172°; C1 on C2 axial; C5 on C4 equatorial; F9 on C8 axial; O11 on C10 axial; C12 on C10 equatorial | 0.03 |
| 3 | C3-C4-C5-N6 -67°; C4-C5-N6-H25 -57°; C8-C10-O11-H28 -61°; C8-C10-C12-O13 -57°; C10-C12-O13-H29 180°; C1 on C2 axial; C5 on C4 equatorial; F9 on C8 axial; O11 on C10 axial; C12 on C10 equatorial | 0.72 |
| 4 | C3-C4-C5-N6 176°; C4-C5-N6-H25 63°; C8-C10-O11-H28 -167°; C8-C10-C12-O13 171°; C10-C12-O13-H29 -173°; C1 on C2 axial; C5 on C4 equatorial; F9 on C8 axial; O11 on C10 axial; C12 on C10 equatorial | 0.87 |
| 5 | C3-C4-C5-N6 60°; C4-C5-N6-H25 148°; C8-C10-O11-H28 81°; C8-C10-C12-O13 -58°; C10-C12-O13-H29 175°; hydrogen bond O11-H···N6 1.82 Å | 1.82 |

## C[C@@H]1C[C@H](CN)S[C@@H](F)[C@@]1(O)C(O)(F)F

| conformer | shape | relative energy (kcal/mol) |
| --- | --- | --- |
| 1 | C3-C4-C5-N6 65°; C4-C5-N6-H25 58°; C8-C10-O11-H28 -40°; C8-C10-C12-O13 -153°; C10-C12-O13-H29 37°; C1 on C2 equatorial; C5 on C4 equatorial; F9 on C8 axial; O11 on C10 axial; C12 on C10 equatorial; hydrogen bond O13-H···O11 2.00 Å | 0.00 |
| 2 | C3-C4-C5-N6 63°; C4-C5-N6-H25 -81°; C8-C10-O11-H28 -39°; C8-C10-C12-O13 -153°; C10-C12-O13-H29 36°; C1 on C2 equatorial; C5 on C4 equatorial; F9 on C8 axial; O11 on C10 axial; C12 on C10 equatorial; hydrogen bond O13-H···O11 1.99 Å | 0.04 |
| 3 | C3-C4-C5-N6 176°; C4-C5-N6-H25 63°; C8-C10-O11-H28 -41°; C8-C10-C12-O13 79°; C10-C12-O13-H29 -176°; C1 on C2 equatorial; C5 on C4 equatorial; F9 on C8 axial; O11 on C10 axial; C12 on C10 equatorial | 1.69 |
| 4 | C3-C4-C5-N6 66°; C4-C5-N6-H25 -167°; C8-C10-O11-H28 -41°; C8-C10-C12-O13 -40°; C10-C12-O13-H29 -172°; C1 on C2 equatorial; C5 on C4 equatorial; F9 on C8 axial; O11 on C10 axial; C12 on C10 equatorial | 1.85 |
| 5 | C3-C4-C5-N6 -58°; C4-C5-N6-H25 -71°; C8-C10-O11-H28 -43°; C8-C10-C12-O13 79°; C10-C12-O13-H29 -176°; C1 on C2 equatorial; C5 on C4 equatorial; F9 on C8 axial; O11 on C10 axial; C12 on C10 equatorial | 2.07 |